Geometry and vibrations of C=C(C)CC(=N)OCc1ccc([N+](=O)[O-])cc1, C12H14N2O3, computed (isolated molecules, Å, at the energy minimum)

31
C=C(C)CC(=N)OCc1ccc([N+](=O)[O-])cc1
O 1.427 -1.079 0.071
N -0.351 -0.570 1.409
H -0.563 -3.294 2.576
H 1.922 0.199 1.622
H 3.087 0.014 0.289
H 0.417 -3.264 -0.266
C 1.460 1.344 -0.129
C -1.125 -3.928 1.889
H 0.200 4.427 0.566
H -3.046 -2.465 -0.614
C -1.519 -3.165 0.660
H 1.075 2.384 1.703
C -0.395 -2.549 -0.123
H 0.775 2.567 -3.232
C 1.034 2.434 0.624
H -1.997 -4.316 2.410
C 0.455 3.585 -1.380
H -0.734 -2.248 -1.116
H -1.280 -0.915 1.633
C 2.035 0.127 0.543
C 0.858 2.510 -2.158
N -0.079 4.779 -2.046
C 0.185 -1.325 0.545
C 1.369 1.390 -1.520
C -2.789 -3.017 0.279
H 1.692 0.539 -2.104
H -3.599 -3.451 0.849
O -0.173 4.754 -3.265
C 0.535 3.571 0.003
H -0.477 -4.766 1.625
O -0.397 5.727 -1.343

Vibrational wavenumbers, cm⁻¹: 8, 21, 39, 53, 56, 84, 102, 147, 190, 196, 237, 278, 284, 356, 378, 384, 415, 424, 448, 486, 527, 554, 562, 639, 645, 672, 707, 746, 759, 818, 850, 852, 865, 876, 883, 902, 930, 947, 983, 992, 996, 1031, 1036, 1039, 1052, 1074, 1115, 1122, 1133, 1196, 1209, 1238, 1281, 1294, 1331, 1337, 1348, 1384, 1390, 1418, 1427, 1452, 1454, 1472, 1491, 1491, 1505, 1536, 1585, 1652, 1658, 1710, 1711, 3031, 3048, 3076, 3092, 3095, 3131, 3133, 3144, 3192, 3198, 3234, 3235, 3235, 3500
Zero-point energy: 650.8 kJ/mol
Entropy at 298.15 K (vibrations below 60 cm^-1 counted as 60): 543.8 J/(mol K)
Rotational constants (GHz): 1.029, 0.189, 0.180